Conformers (computed, isolated molecules, atoms numbered as in the SMILES, hydrogens last, from a machine-learned potential, ±0.4 kJ/mol)

C=C[C@H](OC(C)=O)OC(=O)CC=O

conformer	shape	ΔE (kJ/mol)
1	C1-C2-C3-O4 -129°; C2-C3-O4-C5 171°; C3-O4-C5-C6 177°; C2-C3-O8-C9 -114°; C3-O8-C9-O10 14°	0.00
2	C1-C2-C3-O4 -133°; C2-C3-O4-C5 168°; C3-O4-C5-C6 180°; C2-C3-O8-C9 -102°; C3-O8-C9-O10 8°	0.15
3	C1-C2-C3-O4 -132°; C2-C3-O4-C5 165°; C3-O4-C5-C6 180°; C2-C3-O8-C9 -98°; C3-O8-C9-O10 6°	1.34
4	C1-C2-C3-O4 -3°; C2-C3-O4-C5 164°; C3-O4-C5-C6 180°; C2-C3-O8-C9 -92°; C3-O8-C9-O10 8°	3.95
5	C1-C2-C3-O4 -8°; C2-C3-O4-C5 165°; C3-O4-C5-C6 180°; C2-C3-O8-C9 -90°; C3-O8-C9-O10 2°	3.97

C=C[C@H](OC(C)=O)OC(=O)CCC(=O)O

conformer	shape	ΔE (kJ/mol)
1	C1-C2-C3-O4 -135°; C2-C3-O4-C5 162°; C3-O4-C5-C6 178°; C2-C3-O8-C9 -92°; C3-O8-C9-O10 2°	0.00
2	C1-C2-C3-O4 -135°; C2-C3-O4-C5 161°; C3-O4-C5-C6 178°; C2-C3-O8-C9 -92°; C3-O8-C9-O10 2°	0.01
3	C1-C2-C3-O4 -112°; C2-C3-O4-C5 97°; C3-O4-C5-C6 174°; C2-C3-O8-C9 -165°; C3-O8-C9-O10 2°	0.50
4	C1-C2-C3-O4 -132°; C2-C3-O4-C5 166°; C3-O4-C5-C6 179°; C2-C3-O8-C9 -99°; C3-O8-C9-O10 7°	4.95
5	C1-C2-C3-O4 -134°; C2-C3-O4-C5 165°; C3-O4-C5-C6 179°; C2-C3-O8-C9 -95°; C3-O8-C9-O10 3°	5.61